## Reaction energies (calculated, gas phase, 298.15 K, ±2 to 4 kJ/mol)

| reaction | ΔH (kJ/mol) | Gibbs energy of reaction (kJ/mol) |
| --- | --- | --- |
| O=C(O)CC[SiH2][SiH3] → CC[SiH2][SiH3] + O=C=O (carbon dioxide) | -24 | -73 |
| O=C(O)CC[SiH2][SiH3] + C (methane) → CC(=O)O (acetic acid) + CC[SiH2][SiH3] | 14 | -1 |
| O=C(O)CC[SiH2][SiH3] + CN (methylamine) → CNC(=O)CC[SiH2][SiH3] + O (water) | -29 | -27 |
| O=C(O)CC[SiH2][SiH3] + ClCl (chlorine) → O=C(O)CC(Cl)[SiH2][SiH3] + Cl (hydrogen chloride) | -113 | -114 |
| O=C(O)CC[SiH2][SiH3] + CO (methanol) → COC(=O)CC[SiH2][SiH3] + O (water) | -22 | -16 |
| O=C(O)CC[SiH2][SiH3] + ClCl (chlorine) → O=C(O)C(Cl)C[SiH2][SiH3] + Cl (hydrogen chloride) | -106 | -107 |
| O=C(O)CC[SiH2][SiH3] + C (methane) → CCC[SiH2][SiH3] + O=CO (formic acid) | 43 | 31 |
| NCc1cccc(C2CC2)c1 + ClCl (chlorine) → NCc1ccc(Cl)c(C2CC2)c1 + Cl (hydrogen chloride) | -121 | -119 |
| NCc1cccc(C2CC2)c1 + O[N+](=O)[O-] (nitric acid) → NCc1cc(C2CC2)ccc1[N+](=O)[O-] + O (water) | -123 | -115 |
| NCc1cccc(C2CC2)c1 + C (methane) → CN (methylamine) + Cc1cccc(C2CC2)c1 | 17 | 7 |
| NCc1cccc(C2CC2)c1 + [H][H] (hydrogen) → CC(C)c1cccc(CN)c1 | -152 | -120 |
| NCc1cccc(C2CC2)c1 + [H][H] (hydrogen) → CCCc1cccc(CN)c1 | -149 | -117 |
| NCc1cccc(C2CC2)c1 + O[N+](=O)[O-] (nitric acid) → NCc1ccc([N+](=O)[O-])c(C2CC2)c1 + O (water) | -118 | -112 |
| NCc1cccc(C2CC2)c1 + ClCl (chlorine) → NCc1cccc(C2CC2Cl)c1 + Cl (hydrogen chloride) | -114 | -113 |
| NCc1cccc(C2CC2)c1 + ClCl (chlorine) → NCc1cccc(C2CC2)c1Cl + Cl (hydrogen chloride) | -124 | -120 |
| C#CCOCC(C)(C)C + ClCl (chlorine) → C#CCOCC(C)(C)CCl + Cl (hydrogen chloride) | -123 | -120 |
| C#CCOCC(C)(C)C + ClCl (chlorine) → C#CCOC(Cl)C(C)(C)C + Cl (hydrogen chloride) | -144 | -140 |
| C#CCOCC(C)(C)C + [H][H] (hydrogen) → C=CCOCC(C)(C)C | -176 | -139 |
| C#CCOCC(C)(C)C + C (methane) → C#CCOC (methoxymethylacetylene) + CC(C)(C)C (neopentane) | 24 | 21 |
| CCC=COC(C)=O + O (water) → CC(=O)O (acetic acid) + CCC=CO | 4 | -1 |
| CCC=COC(C)=O + BrBr (bromine) → CCC(Br)C(Br)OC(C)=O | -119 | -67 |
| CCC=COC(C)=O + C (methane) → CC (ethane) + CC=COC(C)=O | 9 | 5 |
| CCC=COC(C)=O + [H][H] (hydrogen) → CCCCOC(C)=O | -121 | -85 |
| CCC=COC(C)=O + O (water) → CCC(O)COC(C)=O | -48 | 0 |
| CCC=COC(C)=O + O (water) → CCCC(O)OC(C)=O | -79 | -30 |
| CCC=COC(C)=O + Cl (hydrogen chloride) → CCC(Cl)COC(C)=O | -65 | -18 |
| CCC=COC(C)=O + Cl (hydrogen chloride) → CCCC(Cl)OC(C)=O | -66 | -21 |
| C#CCC(C=C)SC=CCc1ccccc1 + Cl (hydrogen chloride) → C#CCC(C=C)SCC(Cl)Cc1ccccc1 | -57 | -13 |
| C#CCC(C=C)SC=CCc1ccccc1 + BrBr (bromine) → C#CCC(C=C)SC(Br)C(Br)Cc1ccccc1 | -108 | -59 |
| C#CCC(C=C)SC=CCc1ccccc1 + [H][H] (hydrogen) → C#CCC(C=C)SCCCc1ccccc1 | -117 | -80 |
| C#CCC(C=C)SC=CCc1ccccc1 + C=CC=C (1,3-butadiene) → C#CCC(C=C)SC1CC=CCC1Cc1ccccc1 | -161 | -98 |
| C#CCC(C=C)SC=CCc1ccccc1 + O[N+](=O)[O-] (nitric acid) → C#CCC(C=C)SC=CCc1ccc([N+](=O)[O-])cc1 + O (water) | -133 | -124 |
| C#CCC(C=C)SC=CCc1ccccc1 + ClCl (chlorine) → C#CCC(C=C)SC=CCc1cccc(Cl)c1 + Cl (hydrogen chloride) | -126 | -123 |
| C#CCC(C=C)SC=CCc1ccccc1 + ClCl (chlorine) → C#CCC(C=C)SC=CC(Cl)c1ccccc1 + Cl (hydrogen chloride) | -119 | -117 |
| C#CCC(C=C)SC=CCc1ccccc1 + C (methane) → C#CCCSC=CCc1ccccc1 + C=CC (propene) | 17 | 5 |
| NCc1cc(F)n[nH]1 + ClCl (chlorine) → NCc1[nH]nc(F)c1Cl + Cl (hydrogen chloride) | -105 | -103 |
| NCc1cc(F)n[nH]1 + ClCl (chlorine) → NC(Cl)c1cc(F)n[nH]1 + Cl (hydrogen chloride) | -137 | -134 |
| NCc1cc(F)n[nH]1 + C (methane) → CN (methylamine) + Cc1cc(F)n[nH]1 | 22 | 11 |
| NCc1cc(F)n[nH]1 + O[N+](=O)[O-] (nitric acid) → NCc1[nH]nc(F)c1[N+](=O)[O-] + O (water) | -111 | -105 |